Bond dissociation enthalpies (calculated, gas phase, 298.15 K, ±1.8 kJ/mol):

C=CC(C)CCl

bond  radicals formed                       bond dissociation enthalpy (kJ/mol)
C-C   C=C[CH]C + [CH2]Cl                    305.2
C-C   C=C[CH]CCl + methyl radical ([CH3])   316.5
C-H   C=C[C](C)CCl + hydrogen atom ([H])    347.9
C-Cl  [CH2]C(C)C=C + chlorine atom ([Cl])   357.0
C-C   vinyl radical ([CH]=C) + C[CH]CCl     408.6
C-H   C=CC(C)[CH]Cl + hydrogen atom ([H])   410.8
C-H   [CH2]C(C=C)CCl + hydrogen atom ([H])  428.8
C-H   C=[C]C(C)CCl + hydrogen atom ([H])    452.4
C-H   [CH]=CC(C)CCl + hydrogen atom ([H])   465.3

C=CC(=O)COC

bond  radicals formed                         bond dissociation enthalpy (kJ/mol)
C-O   [CH2]C(=O)C=C + methoxy radical (C[O])  326.1
C-C   C=C[C]=O + [CH2]OC                      327.0
C-O   C=CC(=O)C[O] + methyl radical ([CH3])   347.4
C-H   C=CC(=O)[CH]OC + hydrogen atom ([H])    348.3
C-C   vinyl radical ([CH]=C) + COC[C]=O       395.8
C-H   [CH2]OCC(=O)C=C + hydrogen atom ([H])   403.8
C-H   C=[C]C(=O)COC + hydrogen atom ([H])     451.6
C-H   [CH]=CC(=O)COC + hydrogen atom ([H])    463.6

O=[N+]([O-])CC#CCS

bond  radicals formed                                  bond dissociation enthalpy (kJ/mol)
C-N   O=[N+][O-] + [CH2]C#CCS                          187.9
C-S   [CH2]C#CC[N+](=O)[O-] + sulfanyl radical ([SH])  258.5
C-H   O=[N+]([O-])CC#C[CH]S + hydrogen atom ([H])      348.0
C-H   O=[N+]([O-])[CH]C#CCS + hydrogen atom ([H])      360.2
S-H   O=[N+]([O-])CC#CC[S] + hydrogen atom ([H])       367.2
C-C   [C]#CC[N+](=O)[O-] + [CH2]S                      495.0
C-C   [CH2][N+](=O)[O-] + [C]#CCS                      504.3

NCOCC1CO1

bond  radicals formed                       bond dissociation enthalpy (kJ/mol)
C-O   NC[O] + [CH2]C1CO1                    347.7
C-O   [CH2]N + [O]CC1CO1                    356.9
C-N   amino radical ([NH2]) + [CH2]OCC1CO1  372.5
C-C   [CH2]OCN + [CH]1CO1                   388.1
C-H   NCO[CH]C1CO1 + hydrogen atom ([H])    392.3
C-H   N[CH]OCC1CO1 + hydrogen atom ([H])    402.9
N-H   [NH]COCC1CO1 + hydrogen atom ([H])    429.7
C-H   NCOC[C]1CO1 + hydrogen atom ([H])     433.7
C-H   NCOCC1[CH]O1 + hydrogen atom ([H])    434.7

[C-]#[N+]COC(F)(F)F

bond  radicals formed                               bond dissociation enthalpy (kJ/mol)
C-O   [C-]#[N+][CH2] + [O]C(F)(F)F                  368.3
C-H   [C-]#[N+][CH]OC(F)(F)F + hydrogen atom ([H])  394.2
C-O   [C-]#[N+]C[O] + F[C](F)F                      423.2
C-F   [C-]#[N+]CO[C](F)F + fluorine atom ([F])      533.2

C=CC=C(C=O)S(C)=O

bond  radicals formed                              bond dissociation enthalpy (kJ/mol)
C-S   C=CC=C(C=O)[S]=O + methyl radical ([CH3])    219.1
C-S   C=CC=[C]C=O + C[S]=O                         273.6
C-H   C=CC=C([C]=O)S(C)=O + hydrogen atom ([H])    370.8
C-C   C=CC=[C]S(C)=O + formyl radical ([CH]=O)     394.5
C-H   C=[C]C=C(C=O)S(C)=O + hydrogen atom ([H])    403.9
C-H   C=C[C]=C(C=O)S(C)=O + hydrogen atom ([H])    424.1
C-H   [CH2]S(=O)C(C=O)=CC=C + hydrogen atom ([H])  426.9
C-H   [CH]=CC=C(C=O)S(C)=O + hydrogen atom ([H])   471.2
C-C   vinyl radical ([CH]=C) + [CH]=C(C=O)S(C)=O   483.7

C=C=CCCN

bond  radicals formed                      bond dissociation enthalpy (kJ/mol)
C-C   [CH2]C=C=C + [CH2]N                  292.8
C-C   [CH]=C=C + [CH2]CN                   335.7
C-N   [CH2]CC=C=C + amino radical ([NH2])  361.6
C-H   C=C=C[CH]CN + hydrogen atom ([H])    366.5
C-H   C=C=[C]CCN + hydrogen atom ([H])     366.7
C-H   [CH]=C=CCCN + hydrogen atom ([H])    376.5
C-H   C=C=CC[CH]N + hydrogen atom ([H])    383.8
N-H   C=C=CCC[NH] + hydrogen atom ([H])    418.4